Conformers of COc1ccc(-c2ncccc2CCl)cc1, computed (isolated molecules, atoms numbered as in the SMILES, hydrogens last, machine-learned potential, ±0.4 kJ/mol)

conformer	shape	ΔE (kJ/mol)
1	C1-O2-C3-C4 -180°; C5-C6-C7-N8 -41°; C11-C12-C13-Cl14 -80°	0.0
2	C1-O2-C3-C4 178°; C5-C6-C7-N8 -136°; C11-C12-C13-Cl14 79°	0.5
3	C1-O2-C3-C4 180°; C5-C6-C7-N8 -123°; C11-C12-C13-Cl14 -93°	7.9
4	C1-O2-C3-C4 0°; C5-C6-C7-N8 -123°; C11-C12-C13-Cl14 -90°	8.3